Calculated conformers (isolated molecules, atoms numbered as in the SMILES, hydrogens last, machine-learned potential, ±0.4 kJ/mol)

CC(C)[C@H](O)[C@@H](O)CCl:

conformer: shape, relative energy (kJ/mol)
1: C1-C2-C4-O5 -60°; C2-C4-O5-H18 -70°; C2-C4-C6-O7 62°; C4-C6-O7-H20 170°; C4-C6-C8-Cl9 -178°, 0.0
2: C1-C2-C4-O5 65°; C2-C4-O5-H18 -172°; C2-C4-C6-O7 180°; C4-C6-O7-H20 -178°; C4-C6-C8-Cl9 -177°; hydrogen bond O5-H···O7 2.18 Å, 1.9
3: C1-C2-C4-O5 63°; C2-C4-O5-H18 -84°; C2-C4-C6-O7 77°; C4-C6-O7-H20 167°; C4-C6-C8-Cl9 -176°; hydrogen bond O5-H···O7 2.15 Å, 6.0
4: C1-C2-C4-O5 180°; C2-C4-O5-H18 170°; C2-C4-C6-O7 76°; C4-C6-O7-H20 32°; C4-C6-C8-Cl9 -56°; hydrogen bond O7-H···O5 2.08 Å, 6.6
5: C1-C2-C4-O5 61°; C2-C4-O5-H18 77°; C2-C4-C6-O7 -178°; C4-C6-O7-H20 -44°; C4-C6-C8-Cl9 -52°; hydrogen bond O7-H···O5 2.19 Å, 8.6

CN(/C=C\CCl)CS:

1: C1-N2-C3-C4 -5°; C3-C4-C5-Cl6 -90°; C1-N2-C7-S8 -70°; N2-C7-S8-H18 -67°, 0.0
2: C1-N2-C3-C4 -173°; C3-C4-C5-Cl6 -98°; C1-N2-C7-S8 -70°; N2-C7-S8-H18 -81°, 0.2
3: C1-N2-C3-C4 -7°; C3-C4-C5-Cl6 -88°; C1-N2-C7-S8 -72°; N2-C7-S8-H18 77°, 2.3
4: C1-N2-C3-C4 16°; C3-C4-C5-Cl6 -96°; C1-N2-C7-S8 66°; N2-C7-S8-H18 63°, 5.1
5: C1-N2-C3-C4 158°; C3-C4-C5-Cl6 88°; C1-N2-C7-S8 -72°; N2-C7-S8-H18 161°, 6.0

OB(O)[C@H](O)/C=C/OC(F)(F)F:

1: H13-O1-B2-O3 1°; O1-B2-O3-H14 179°; O1-B2-C4-O5 -178°; B2-C4-O5-H16 174°; B2-C4-C6-C7 110°; hydrogen bond O3-H···O5 2.15 Å, 0.0
2: H13-O1-B2-O3 0°; O1-B2-O3-H14 180°; O1-B2-C4-O5 -177°; B2-C4-O5-H16 -175°; B2-C4-C6-C7 -122°; hydrogen bond O3-H···O5 2.12 Å, 0.4
3: H13-O1-B2-O3 179°; O1-B2-O3-H14 0°; O1-B2-C4-O5 3°; B2-C4-O5-H16 -174°; B2-C4-C6-C7 -123°; hydrogen bond O1-H···O5 2.12 Å, 4.8

CC(=O)NN1CC[C@H](C2CC2)C1:

1: C1-C2-N4-N5 -180°; C2-N4-N5-C6 -67°; C7-C8-C9-C10 156°, 0.0
2: C1-C2-N4-N5 10°; C2-N4-N5-C6 -134°; C7-C8-C9-C10 88°, 1.2
3: C1-C2-N4-N5 -3°; C2-N4-N5-C6 -118°; C7-C8-C9-C10 85°, 1.3
4: C1-C2-N4-N5 179°; C2-N4-N5-C6 62°; C7-C8-C9-C10 87°, 3.3
5: C1-C2-N4-N5 0°; C2-N4-N5-C6 -122°; C7-C8-C9-C10 -36°, 4.7

NCn1ccc(C/C=N\O)c1:

1: H12-N1-C2-N3 59°; N1-C2-N3-C4 -85°; C5-C6-C7-C8 -66°; C6-C7-C8-N9 178°; C8-N9-O10-H21 -179°, 0.0
2: H12-N1-C2-N3 -58°; N1-C2-N3-C4 87°; C5-C6-C7-C8 62°; C6-C7-C8-N9 -125°; C8-N9-O10-H21 179°, 1.7
3: H12-N1-C2-N3 59°; N1-C2-N3-C4 -86°; C5-C6-C7-C8 66°; C6-C7-C8-N9 -118°; C8-N9-O10-H21 180°, 1.9
4: H12-N1-C2-N3 -59°; N1-C2-N3-C4 -86°; C5-C6-C7-C8 84°; C6-C7-C8-N9 120°; C8-N9-O10-H21 180°, 2.8
5: H12-N1-C2-N3 60°; N1-C2-N3-C4 87°; C5-C6-C7-C8 -97°; C6-C7-C8-N9 -125°; C8-N9-O10-H21 180°, 2.9

C=CCOC(=N)CCOC:

1: C1-C2-C3-O4 -127°; C2-C3-O4-C5 -177°; C3-O4-C5-N6 -3°; O4-C5-C7-C8 155°; C5-C7-C8-O9 68°; hydrogen bond N6-H···O9 2.19 Å, 0.0
2: C1-C2-C3-O4 -125°; C2-C3-O4-C5 -178°; C3-O4-C5-N6 2°; O4-C5-C7-C8 -156°; C5-C7-C8-O9 -68°; hydrogen bond N6-H···O9 2.20 Å, 0.1
3: C1-C2-C3-O4 -116°; C2-C3-O4-C5 -81°; C3-O4-C5-N6 3°; O4-C5-C7-C8 -155°; C5-C7-C8-O9 -68°; hydrogen bond N6-H···O9 2.19 Å, 0.2
4: C1-C2-C3-O4 119°; C2-C3-O4-C5 79°; C3-O4-C5-N6 4°; O4-C5-C7-C8 63°; C5-C7-C8-O9 61°, 1.0
5: C1-C2-C3-O4 125°; C2-C3-O4-C5 177°; C3-O4-C5-N6 2°; O4-C5-C7-C8 58°; C5-C7-C8-O9 63°, 1.3